Calculated geometry (gas phase, Å, at the energy minimum):

30
C14H12FNO2
C -1.894 0.980 1.400
C -1.932 0.744 -0.076
H -2.354 2.124 -2.667
H 0.033 2.862 1.688
F 3.415 0.273 3.089
C 1.341 -1.722 -2.964
C 1.300 -0.656 2.669
H 2.375 0.040 -2.305
C 0.386 1.878 1.969
N -2.167 1.714 -0.868
C 1.471 -0.548 -2.231
H 0.550 0.794 -0.820
C 2.138 0.443 2.707
H 2.141 -2.050 -3.612
O -1.744 -0.554 -0.444
C 0.175 -2.472 -2.856
C 1.708 1.713 2.367
C -0.489 0.794 1.918
H 1.680 -1.629 2.941
O -2.175 1.302 -2.205
H -1.773 -2.616 -1.932
C -0.019 -0.469 2.270
H -2.252 1.988 1.595
C 0.448 -0.116 -1.394
C -0.709 -0.876 -1.306
C -0.857 -2.052 -2.026
H -2.571 0.271 1.877
H 0.063 -3.387 -3.421
H 2.395 2.544 2.416
H -0.686 -1.319 2.222
SMILES: O/N=C(/Cc1ccc(F)cc1)Oc1ccccc1

30
C14H12FNO2
C -2.086 -2.116 0.645
C -1.767 -3.263 1.363
F -0.403 -5.158 1.611
H 1.541 0.402 1.091
C -1.705 -0.501 -1.251
N -1.362 1.508 0.182
H 3.672 4.130 0.980
C -0.303 -2.571 -0.901
C 1.419 2.877 -1.222
H -2.862 1.929 1.196
H 0.915 3.103 -2.150
H -2.771 -0.299 -1.190
C -0.962 0.667 -0.687
H -1.422 -0.602 -2.297
O -2.684 1.211 0.586
C 2.334 3.760 -0.655
H 0.269 -2.300 -1.778
C 1.775 1.345 0.617
H -2.899 -1.484 0.973
C 1.154 1.683 -0.575
C -0.713 -4.044 0.925
C 2.684 2.234 1.175
H 0.844 -4.361 -0.501
C -1.363 -1.763 -0.495
O 0.296 0.768 -1.183
H 3.175 1.983 2.104
C 2.964 3.442 0.542
C 0.030 -3.721 -0.194
H -2.321 -3.554 2.243
H 2.551 4.695 -1.152
SMILES: O/N=C(\Cc1ccc(F)cc1)Oc1ccccc1

29
C14H11F2NO
C -0.274 3.842 0.631
C -2.055 -3.294 0.965
F -2.969 -4.068 1.572
H -0.291 -0.484 1.478
H 1.879 -0.377 -3.708
H -1.988 -4.550 -0.762
H 2.595 0.294 -0.693
C -0.168 -1.706 -0.290
C -1.605 -3.656 -0.294
H -0.289 -3.120 -1.896
C -0.660 -2.857 -0.917
C -1.594 -2.168 1.616
N 0.933 -0.984 -2.231
F -0.881 5.015 0.877
C 0.442 3.234 1.644
H 0.156 1.614 -1.855
C 1.062 2.018 1.377
H -1.974 -1.919 2.596
C 0.236 2.064 -0.875
C -0.642 -1.377 0.981
C 0.968 1.420 0.122
C 0.837 -0.851 -0.958
C -0.391 3.280 -0.628
H 0.507 3.705 2.614
H 1.626 1.529 2.161
C 1.670 0.107 -0.151
H -0.961 3.789 -1.390
H 1.928 -0.366 0.796
O 1.903 -0.133 -2.780
SMILES: O/N=C(\Cc1ccc(F)cc1)c1ccc(F)cc1